# Conformers (calculated, isolated molecules, atoms numbered as in the SMILES, hydrogens last, from a machine-learned potential, ±0.1 kcal/mol)

## CCOCNc1c(COc2nccs2)ccc2c1CCO2

| conformer | shape | ΔE (kcal/mol) |
| --- | --- | --- |
| 1 | C1-C2-O3-C4 175°; C2-O3-C4-N5 60°; O3-C4-N5-C6 49°; C4-N5-C6-C7 -152°; C6-C7-C8-O9 65° | 0.00 |
| 2 | C1-C2-O3-C4 179°; C2-O3-C4-N5 -70°; O3-C4-N5-C6 158°; C4-N5-C6-C7 123°; C6-C7-C8-O9 64° | 3.98 |
| 3 | C1-C2-O3-C4 84°; C2-O3-C4-N5 94°; O3-C4-N5-C6 -69°; C4-N5-C6-C7 109°; C6-C7-C8-O9 68° | 3.98 |
| 4 | C1-C2-O3-C4 177°; C2-O3-C4-N5 -70°; O3-C4-N5-C6 160°; C4-N5-C6-C7 119°; C6-C7-C8-O9 68° | 4.26 |
| 5 | C1-C2-O3-C4 68°; C2-O3-C4-N5 163°; O3-C4-N5-C6 73°; C4-N5-C6-C7 10°; C6-C7-C8-O9 80° | 5.25 |

## CCOCNc1ccc2c(NC(=O)c3ccccn3)[nH]cc2c1

| conformer | shape | ΔE (kcal/mol) |
| --- | --- | --- |
| 1 | C1-C2-O3-C4 -178°; C2-O3-C4-N5 66°; O3-C4-N5-C6 87°; C4-N5-C6-C7 -34°; C9-C10-N11-C12 -180°; hydrogen bond N20-H···O13 2.03 Å | 0.00 |
| 2 | C1-C2-O3-C4 -174°; C2-O3-C4-N5 -70°; O3-C4-N5-C6 85°; C4-N5-C6-C7 -140°; C9-C10-N11-C12 -180°; hydrogen bond N20-H···O13 2.02 Å | 0.05 |
| 3 | C1-C2-O3-C4 -104°; C2-O3-C4-N5 59°; O3-C4-N5-C6 80°; C4-N5-C6-C7 160°; C9-C10-N11-C12 -180°; hydrogen bond N20-H···O13 2.03 Å | 0.20 |
| 4 | C1-C2-O3-C4 -176°; C2-O3-C4-N5 75°; O3-C4-N5-C6 -180°; C4-N5-C6-C7 -168°; C9-C10-N11-C12 -178°; hydrogen bond N20-H···O13 2.03 Å | 0.99 |
| 5 | C1-C2-O3-C4 -84°; C2-O3-C4-N5 -75°; O3-C4-N5-C6 -180°; C4-N5-C6-C7 171°; C9-C10-N11-C12 -179°; hydrogen bond N20-H···O13 2.03 Å | 1.85 |

## CCOCNc1nonc1C

| conformer | shape | ΔE (kcal/mol) |
| --- | --- | --- |
| 1 | C1-C2-O3-C4 -178°; C2-O3-C4-N5 -66°; O3-C4-N5-C6 -46°; C4-N5-C6-N7 143° | 0.00 |
| 2 | C1-C2-O3-C4 -178°; C2-O3-C4-N5 75°; O3-C4-N5-C6 -168°; C4-N5-C6-N7 12° | 1.23 |
| 3 | C1-C2-O3-C4 179°; C2-O3-C4-N5 -179°; O3-C4-N5-C6 57°; C4-N5-C6-N7 -149° | 1.31 |
| 4 | C1-C2-O3-C4 -102°; C2-O3-C4-N5 71°; O3-C4-N5-C6 51°; C4-N5-C6-N7 -147° | 1.48 |
| 5 | C1-C2-O3-C4 -179°; C2-O3-C4-N5 -68°; O3-C4-N5-C6 -95°; C4-N5-C6-N7 -141° | 1.62 |